**Calculated isomers (isolated molecules, 298.15 K)**

C12H21NS2 (±1 kJ/mol):

| isomer | enthalpy above the lowest of these (kJ/mol) |
| --- | --- |
| C1C[C@@H]2CC[C@@H](SCC3CC3)CN[C@@H]2S1 | 2.4 |
| C1C[C@@H]2CC[C@H](SCC3CC3)CN[C@H]2S1 | 5.2 |
| C1C[C@@H]2CC[C@H](SCC3CC3)CN[C@@H]2S1 | 0.0 |
| C1C[C@@H]2CC[C@@H](SCC3CC3)CN[C@H]2S1 | 5.3 |

C11H11N3O2 (±3 kJ/mol):

| isomer | enthalpy above the lowest of these (kJ/mol) |
| --- | --- |
| COc1ccc(COc2ccnnc2)cn1 | 176.6 |
| COc1cc(N)c(C(C)=O)c2ccnnc12 | 105.1 |
| O=C(c1cn[nH]n1)c1ccccc1CCO | 92.3 |
| N#Cc1cc(OC(=O)N2CCCC2)ccn1 | 5.0 |
| O=C(OCCc1cn[nH]n1)c1ccccc1 | 40.6 |
| N#CC(C#N)c1ccccc1C[C@@H](O)NO | 211.2 |
| CC(=O)c1cccc(OCn2cnnc2)c1 | 95.1 |
| CC(=O)Nc1ccccc1Oc1cnc[nH]1 | 0.0 |

C6H11NOS (±0.8 kJ/mol):

| isomer | enthalpy above the lowest of these (kJ/mol) |
| --- | --- |
| C=CC[C@@H]1N[C@H]1[S@](C)=O | 4.0 |
| C=CC[C@@H]1N[C@@H]1[S@@](C)=O | 12.6 |
| C=CC[C@@H]1N[C@@H]1[S@](C)=O | 10.9 |
| C=CC[C@@H]1N[C@H]1[S@@](C)=O | 0.0 |

C17H20O2 (±3 kJ/mol):

| isomer | enthalpy above the lowest of these (kJ/mol) |
| --- | --- |
| c1ccc2cc(OC3CCCOCCC3)ccc2c1 | 0.0 |
| COC(=O)c1ccc(C#CC2(C)CCCCC2)cc1 | 34.1 |

C3H6FNO3 (±1.5 kJ/mol):

| isomer | enthalpy above the lowest of these (kJ/mol) |
| --- | --- |
| NCOC(=O)[C@@H](O)F | 109.3 |
| N[C@@H](F)C(=O)OCO | 108.8 |
| O=NOC[C@@H](O)CF | 411.5 |
| NC(=O)CC(O)(O)F | 0.0 |

C9H8F2O (±0.9 kJ/mol):

| isomer | enthalpy above the lowest of these (kJ/mol) |
| --- | --- |
| O/C=C/c1cccc(C(F)F)c1 | 2.4 |
| O/C=C\c1cccc(C(F)F)c1 | 0.0 |

C8H9N (±0.8 kJ/mol):

| isomer | enthalpy above the lowest of these (kJ/mol) |
| --- | --- |
| CC#C/C(C)=C\CC#N | 0.0 |
| CC#C/C(C)=C/CC#N | 10.9 |

C11H17N5O3 (±1.2 kJ/mol):

| isomer | enthalpy above the lowest of these (kJ/mol) |
| --- | --- |
| O=C(O[C@@H]1NC[C@H]2CCCCC[C@H]2O1)n1ncnn1 | 8.7 |
| O=C(O[C@@H]1NC[C@@H]2CCCCC[C@H]2O1)n1ncnn1 | 1.6 |
| O=C(O[C@@H]1NC[C@H]2CCCCC[C@@H]2O1)n1ncnn1 | 9.3 |
| O=C(O[C@@H]1NC[C@@H]2CCCCC[C@@H]2O1)n1ncnn1 | 0.0 |